Computed positions (Å) and forces (eV/Å, ±0.009), distorted molecules. Atoms in the order of the SMILES, hydrogens last

# N#C[C@@](N)(CC(N)=O)c1ccc([N+](=O)[O-])cc1

Energy above the relaxed shape: 2.500 eV

| atom | x (Å) | y (Å) | z (Å) | Fx (eV/Å) | Fy (eV/Å) | Fz (eV/Å) |
| --- | --- | --- | --- | --- | --- | --- |
| N1 | 3.023 | -0.836 | -0.704 | 18.046 | -4.149 | -11.883 |
| C2 | 2.173 | -0.645 | -0.152 | -17.730 | 4.193 | 12.066 |
| C3 | 1.022 | -0.313 | 0.711 | -2.061 | -2.255 | -1.074 |
| N4 | 0.891 | -1.229 | 1.870 | -0.518 | 1.867 | -0.685 |
| C5 | 1.113 | 1.133 | 1.119 | -2.738 | 0.804 | 1.367 |
| C6 | 2.343 | 1.439 | 1.923 | 0.935 | 0.722 | -0.590 |
| N7 | 2.965 | 2.616 | 1.490 | -1.280 | -4.048 | 2.742 |
| O8 | 2.758 | 0.694 | 2.813 | -0.285 | 1.331 | -0.974 |
| C9 | -0.311 | -0.521 | -0.182 | 2.529 | -0.013 | 1.373 |
| C10 | -0.198 | -0.540 | -1.539 | 0.521 | 1.990 | -3.310 |
| C11 | -1.310 | -0.452 | -2.386 | -1.746 | -1.493 | 5.554 |
| C12 | -2.552 | -0.644 | -1.666 | 2.378 | 0.123 | -4.544 |
| N13 | -3.699 | -0.834 | -2.548 | -2.598 | 0.892 | 1.170 |
| O14 | -4.771 | -0.966 | -1.946 | 0.160 | -0.399 | 0.014 |
| O15 | -3.668 | -0.730 | -3.759 | 1.269 | -0.172 | -0.227 |
| C16 | -2.651 | -0.788 | -0.335 | -2.072 | -0.569 | 0.486 |
| C17 | -1.523 | -0.728 | 0.412 | 0.512 | 0.524 | 1.120 |
| H18 | 0.931 | -2.195 | 1.628 | 0.276 | -0.434 | -0.282 |
| H19 | 1.578 | -0.944 | 2.532 | 0.627 | -0.251 | 0.649 |
| H20 | 0.189 | 1.293 | 1.834 | 1.688 | -0.175 | -1.257 |
| H21 | 0.939 | 1.813 | 0.246 | 0.400 | -0.658 | 0.714 |
| H22 | 2.628 | 3.099 | 0.743 | -0.711 | 1.511 | -2.063 |
| H23 | 3.772 | 2.807 | 1.981 | 1.901 | 1.008 | 0.684 |
| H24 | 0.737 | -0.320 | -2.076 | -0.081 | -0.537 | 0.739 |
| H25 | -1.323 | -0.502 | -3.397 | 0.251 | 0.201 | -2.851 |
| H26 | -3.642 | -1.004 | 0.055 | 0.338 | 0.152 | 0.198 |
| H27 | -1.578 | -0.772 | 1.467 | -0.012 | -0.164 | 0.862 |

# C=C[C@@H](OC(=O)COC(F)(F)F)[C@@H]1CO1

Energy above the relaxed shape: 0.484 eV

| atom | x (Å) | y (Å) | z (Å) | Fx (eV/Å) | Fy (eV/Å) | Fz (eV/Å) |
| --- | --- | --- | --- | --- | --- | --- |
| C1 | -3.233 | 0.321 | -1.074 | -1.268 | 3.919 | -1.667 |
| C2 | -2.636 | -0.762 | -0.776 | 0.227 | -4.811 | 1.593 |
| C3 | -1.236 | -0.955 | -0.359 | 1.331 | 0.250 | -0.500 |
| O4 | -0.603 | 0.342 | -0.419 | 0.633 | 0.080 | 0.207 |
| C5 | 0.739 | 0.353 | -0.618 | -1.523 | 1.324 | -0.480 |
| O6 | 1.421 | -0.571 | -0.842 | 1.213 | -2.193 | -0.098 |
| C7 | 1.216 | 1.768 | -0.690 | -0.252 | 1.310 | 1.892 |
| O8 | 2.633 | 1.862 | -0.745 | -0.251 | -0.521 | -1.551 |
| C9 | 3.291 | 1.923 | 0.400 | -1.223 | 1.559 | 0.591 |
| F10 | 4.566 | 1.889 | 0.205 | 1.023 | -0.725 | -0.380 |
| F11 | 3.043 | 3.106 | 0.991 | -0.150 | 0.494 | 0.463 |
| F12 | 2.892 | 1.013 | 1.263 | 0.184 | -0.889 | 0.490 |
| C13 | -1.083 | -1.488 | 1.039 | 0.054 | -1.119 | 0.360 |
| C14 | -0.037 | -2.484 | 1.402 | -0.370 | 0.836 | -2.895 |
| O15 | -1.382 | -2.901 | 1.123 | 0.317 | 0.367 | 0.429 |
| H16 | -4.270 | 0.354 | -1.377 | -0.035 | -0.144 | 0.188 |
| H17 | -2.686 | 1.265 | -1.205 | -0.247 | -0.447 | 0.306 |
| H18 | -3.209 | -1.726 | -0.679 | 0.503 | 1.039 | -0.248 |
| H19 | -0.710 | -1.644 | -1.053 | -0.274 | 0.329 | 0.370 |
| H20 | 0.813 | 2.253 | -1.575 | 0.121 | -0.041 | 0.019 |
| H21 | 0.824 | 2.308 | 0.226 | 0.403 | -0.405 | -1.108 |
| H22 | -1.522 | -0.889 | 1.830 | -0.056 | 0.008 | -0.052 |
| H23 | 0.692 | -2.710 | 0.601 | -0.503 | -0.018 | 0.576 |
| H24 | 0.331 | -2.547 | 2.376 | 0.144 | -0.201 | 1.493 |

# CC#C[C@@H](N)CCC#N

Energy above the relaxed shape: 0.559 eV

| atom | x (Å) | y (Å) | z (Å) | Fx (eV/Å) | Fy (eV/Å) | Fz (eV/Å) |
| --- | --- | --- | --- | --- | --- | --- |
| C1 | 2.049 | -0.699 | 3.114 | 0.886 | 0.748 | 0.411 |
| C2 | 1.227 | -0.611 | 1.962 | -2.199 | 0.222 | -4.289 |
| C3 | 0.597 | -0.499 | 0.895 | 2.013 | -0.591 | 3.790 |
| C4 | -0.286 | -0.437 | -0.231 | -1.521 | 1.719 | -1.058 |
| N5 | -1.684 | -0.815 | 0.013 | 0.235 | -0.643 | -0.127 |
| C6 | -0.313 | 1.019 | -0.839 | 0.292 | -1.515 | 1.543 |
| C7 | -1.047 | 1.103 | -2.102 | -0.110 | 0.619 | -2.491 |
| C8 | -0.394 | 0.314 | -3.207 | -3.191 | 3.841 | 5.266 |
| N9 | 0.027 | -0.267 | -4.055 | 2.453 | -3.201 | -4.535 |
| H10 | 1.648 | -1.364 | 3.821 | -0.672 | -0.825 | 1.028 |
| H11 | 2.099 | 0.288 | 3.556 | 0.248 | 0.142 | 0.330 |
| H12 | 3.050 | -1.054 | 2.913 | 0.265 | 0.076 | -0.299 |
| H13 | 0.053 | -1.076 | -1.028 | 0.348 | -0.352 | -0.304 |
| H14 | -2.031 | -0.349 | 0.841 | 0.025 | -0.237 | 0.121 |
| H15 | -1.743 | -1.831 | 0.126 | -0.124 | 0.623 | 0.235 |
| H16 | 0.696 | 1.293 | -0.973 | 1.249 | 0.431 | -0.307 |
| H17 | -0.723 | 1.758 | -0.172 | -0.295 | -0.059 | 0.690 |
| H18 | -2.091 | 0.822 | -2.042 | -0.046 | -0.399 | 0.180 |
| H19 | -1.069 | 2.172 | -2.401 | 0.142 | -0.599 | -0.184 |

# NC(=O)[C@@H]1COC1=O

Energy above the relaxed shape: 0.884 eV

| atom | x (Å) | y (Å) | z (Å) | Fx (eV/Å) | Fy (eV/Å) | Fz (eV/Å) |
| --- | --- | --- | --- | --- | --- | --- |
| N1 | -0.310 | -1.978 | 0.486 | 3.144 | 4.595 | 1.456 |
| C2 | -0.838 | -0.795 | -0.112 | -1.686 | -5.520 | 1.071 |
| O3 | -1.864 | -0.940 | -0.767 | 1.067 | 1.521 | -0.065 |
| C4 | -0.201 | 0.434 | 0.355 | 1.009 | -0.709 | -4.522 |
| C5 | -0.195 | 1.507 | -0.722 | 1.405 | -1.545 | -0.904 |
| O6 | 1.307 | 1.507 | -0.624 | -0.426 | 0.729 | -1.370 |
| C7 | 1.300 | 0.510 | 0.245 | 2.018 | -0.406 | 2.135 |
| O8 | 2.263 | 0.040 | 0.818 | -1.622 | 0.196 | -0.977 |
| H9 | 0.615 | -1.900 | 0.999 | -1.713 | -0.099 | -1.045 |
| H10 | -0.570 | -2.873 | 0.270 | -1.180 | -2.073 | -0.988 |
| H11 | -0.580 | 0.732 | 1.218 | -1.531 | 1.156 | 3.959 |
| H12 | -0.540 | 1.210 | -1.732 | 0.309 | 0.136 | 0.769 |
| H13 | -0.538 | 2.431 | -0.427 | -0.794 | 2.019 | 0.478 |

# C=C[C@@H](OC/C=C\C=O)c1ccc(OC)cc1

Energy above the relaxed shape: 0.545 eV

| atom | x (Å) | y (Å) | z (Å) | Fx (eV/Å) | Fy (eV/Å) | Fz (eV/Å) |
| --- | --- | --- | --- | --- | --- | --- |
| C1 | -1.069 | 3.235 | -1.917 | -0.025 | -0.045 | 0.016 |
| C2 | -0.548 | 2.945 | -0.728 | 0.103 | 0.021 | -0.047 |
| C3 | -0.814 | 1.685 | 0.041 | -1.472 | 0.977 | 0.762 |
| O4 | -1.728 | 0.892 | -0.690 | 0.166 | -0.111 | -0.024 |
| C5 | -2.196 | -0.215 | 0.057 | 0.003 | -0.051 | 0.026 |
| C6 | -3.168 | -0.945 | -0.806 | 0.022 | 0.061 | -0.051 |
| C7 | -3.886 | -2.022 | -0.457 | -0.014 | -0.032 | 0.029 |
| C8 | -3.805 | -2.645 | 0.871 | 0.026 | 0.020 | -0.002 |
| O9 | -3.068 | -2.262 | 1.758 | -0.022 | -0.008 | -0.006 |
| C10 | 0.403 | 0.998 | 0.433 | 3.548 | -2.660 | -5.798 |
| C11 | 0.945 | 0.776 | 1.628 | -0.587 | 0.529 | 2.472 |
| C12 | 2.128 | 0.099 | 1.879 | 0.661 | -0.422 | -0.410 |
| C13 | 2.861 | -0.434 | 0.819 | -0.097 | 0.124 | 0.878 |
| O14 | 4.005 | -1.085 | 1.158 | -0.013 | 0.007 | -0.046 |
| C15 | 4.751 | -1.660 | 0.104 | -0.003 | -0.034 | -0.032 |
| C16 | 2.401 | -0.283 | -0.488 | -0.807 | 0.451 | -0.422 |
| C17 | 1.217 | 0.412 | -0.721 | -1.081 | 0.861 | 2.269 |
| H18 | -1.752 | 2.556 | -2.405 | 0.007 | 0.002 | -0.003 |
| H19 | -0.819 | 4.158 | -2.418 | 0.001 | 0.019 | 0.007 |
| H20 | 0.140 | 3.630 | -0.247 | -0.014 | -0.020 | -0.001 |
| H21 | -1.267 | 1.954 | 1.007 | -0.439 | 0.292 | -0.042 |
| H22 | -1.372 | -0.873 | 0.352 | -0.024 | 0.016 | -0.009 |
| H23 | -2.674 | 0.118 | 0.985 | 0.004 | 0.007 | 0.001 |
| H24 | -3.281 | -0.537 | -1.804 | -0.001 | -0.018 | 0.027 |
| H25 | -4.566 | -2.469 | -1.169 | -0.006 | -0.007 | -0.003 |
| H26 | -4.466 | -3.511 | 1.037 | -0.004 | -0.003 | -0.002 |
| H27 | 0.374 | 1.173 | 2.458 | 0.154 | -0.055 | 0.421 |
| H28 | 2.497 | -0.038 | 2.886 | -0.055 | 0.029 | -0.048 |
| H29 | 4.168 | -2.415 | -0.426 | 0.027 | 0.010 | 0.010 |
| H30 | 5.613 | -2.127 | 0.569 | -0.006 | -0.001 | -0.005 |
| H31 | 5.087 | -0.900 | -0.603 | 0.017 | 0.002 | -0.001 |
| H32 | 2.950 | -0.688 | -1.324 | -0.013 | 0.003 | -0.022 |
| H33 | 0.862 | 0.537 | -1.736 | -0.061 | 0.038 | 0.057 |

# Cc1ccc(CC(O)(O)c2ccco2)cc1

Energy above the relaxed shape: 0.418 eV

| atom | x (Å) | y (Å) | z (Å) | Fx (eV/Å) | Fy (eV/Å) | Fz (eV/Å) |
| --- | --- | --- | --- | --- | --- | --- |
| C1 | -4.645 | -1.900 | -0.617 | -1.403 | -0.133 | 0.946 |
| C2 | -3.385 | -1.173 | -0.434 | 1.298 | 0.494 | 0.427 |
| C3 | -2.853 | -0.893 | 0.848 | -0.774 | 0.211 | -1.347 |
| C4 | -1.702 | -0.135 | 0.980 | 0.085 | -0.664 | -0.380 |
| C5 | -0.959 | 0.268 | -0.140 | -0.322 | 0.353 | 1.415 |
| C6 | 0.336 | 1.032 | 0.069 | -0.373 | -1.648 | -1.109 |
| C7 | 1.536 | 0.080 | 0.003 | 0.585 | 0.032 | 1.416 |
| O8 | 1.593 | -0.468 | -1.266 | 0.185 | -0.266 | -0.466 |
| O9 | 1.461 | -0.936 | 0.997 | -2.586 | -1.114 | -0.600 |
| C10 | 2.811 | 0.810 | 0.377 | -0.371 | 0.576 | -1.532 |
| C11 | 3.778 | 0.655 | 1.302 | -1.183 | -2.045 | 1.281 |
| C12 | 4.707 | 1.660 | 1.120 | 1.102 | 1.746 | -1.328 |
| C13 | 4.310 | 2.383 | 0.025 | -0.634 | -0.574 | 0.338 |
| O14 | 3.131 | 1.873 | -0.453 | 0.143 | -0.281 | 0.676 |
| C15 | -1.486 | -0.034 | -1.379 | 0.754 | 0.337 | -0.105 |
| C16 | -2.661 | -0.729 | -1.542 | -0.351 | -0.318 | -0.079 |
| H17 | -4.659 | -2.463 | -1.526 | -0.008 | -0.321 | -0.565 |
| H18 | -5.502 | -1.204 | -0.634 | 0.292 | -0.202 | -0.102 |
| H19 | -4.848 | -2.586 | 0.218 | 0.140 | 0.140 | -0.257 |
| H20 | -3.434 | -1.195 | 1.699 | 0.036 | -0.134 | 0.387 |
| H21 | -1.364 | 0.035 | 1.975 | 0.427 | 0.410 | 0.567 |
| H22 | 0.352 | 1.486 | 1.027 | -0.036 | 0.597 | 0.741 |
| H23 | 0.461 | 1.734 | -0.730 | 0.123 | 0.675 | -0.248 |
| H24 | 2.354 | -1.066 | -1.281 | -0.235 | 0.187 | -0.022 |
| H25 | 0.542 | -1.402 | 0.872 | 2.503 | 1.345 | 0.282 |
| H26 | 3.767 | -0.147 | 2.045 | 0.057 | 0.537 | -0.328 |
| H27 | 5.611 | 1.848 | 1.645 | 0.388 | -0.010 | 0.420 |
| H28 | 4.675 | 3.245 | -0.502 | 0.137 | -0.020 | 0.074 |
| H29 | -0.900 | 0.290 | -2.209 | 0.099 | 0.055 | -0.743 |
| H30 | -2.998 | -0.952 | -2.553 | -0.077 | 0.036 | 0.241 |

# C#C[C@@H](Cc1ccc([N+](=O)[O-])cc1)OC(C)=O

Energy above the relaxed shape: 6.301 eV

| atom | x (Å) | y (Å) | z (Å) | Fx (eV/Å) | Fy (eV/Å) | Fz (eV/Å) |
| --- | --- | --- | --- | --- | --- | --- |
| C1 | 0.840 | 2.897 | -1.412 | 0.602 | -3.793 | 1.417 |
| C2 | 1.056 | 1.743 | -1.026 | -0.620 | 1.952 | -1.743 |
| C3 | 1.254 | 0.299 | -0.879 | 1.870 | 1.501 | 3.257 |
| C4 | 0.024 | -0.546 | -1.047 | 0.082 | -1.211 | -0.240 |
| C5 | -0.973 | -0.263 | 0.054 | -2.534 | 2.398 | 0.840 |
| C6 | -2.048 | 0.720 | -0.085 | 5.272 | -1.559 | -8.000 |
| C7 | -2.954 | 0.899 | 0.796 | -5.138 | 4.824 | 0.613 |
| C8 | -2.773 | 0.379 | 1.989 | -5.733 | 3.959 | 1.161 |
| N9 | -3.610 | 0.758 | 3.023 | -3.025 | -3.155 | 8.213 |
| O10 | -4.586 | 1.448 | 2.955 | -0.360 | 1.954 | -2.432 |
| O11 | -3.553 | 0.120 | 4.255 | 1.702 | 1.355 | -4.136 |
| C12 | -1.886 | -0.462 | 2.186 | 2.467 | -5.859 | 12.911 |
| C13 | -1.005 | -0.769 | 1.380 | 10.609 | -5.092 | -9.410 |
| O14 | 2.409 | -0.070 | -1.668 | -2.530 | 1.239 | -0.775 |
| C15 | 2.940 | -1.170 | -1.295 | 2.466 | -4.028 | 4.721 |
| C16 | 4.047 | -1.591 | -2.048 | 0.384 | 3.292 | -9.108 |
| O17 | 2.826 | -1.870 | -0.254 | -2.199 | 2.211 | -1.237 |
| H18 | 0.582 | 3.888 | -1.480 | -0.243 | 1.580 | -0.296 |
| H19 | 1.667 | 0.177 | 0.189 | -0.966 | -0.095 | -1.199 |
| H20 | 0.411 | -1.602 | -0.849 | -0.768 | 1.103 | -0.861 |
| H21 | -0.367 | -0.335 | -2.098 | 0.179 | -0.747 | 1.470 |
| H22 | -2.119 | 1.237 | -1.114 | 0.054 | -0.788 | 1.766 |
| H23 | -3.755 | 1.676 | 0.685 | 0.756 | -0.983 | -0.085 |
| H24 | -1.628 | -0.936 | 3.334 | -1.524 | 1.566 | -3.160 |
| H25 | -0.094 | -1.543 | 1.488 | -2.314 | 1.600 | 0.671 |
| H26 | 4.636 | -2.363 | -1.882 | 2.095 | -3.496 | 2.304 |
| H27 | 4.743 | -0.755 | -2.434 | -1.226 | -0.862 | 0.823 |
| H28 | 3.636 | -1.969 | -3.172 | 0.641 | 1.133 | 2.515 |